# Enthalpies of homolysis, calculated (isolated molecules, 298.15 K, some bonds left out, machine-learned potential, ±0.6 kcal/mol)

## CC(=O)OCC(=O)C=CCC(C)(C)C

bond	radicals formed	enthalpy of homolysis (kcal/mol)
C-C	[CH2]C=CC(=O)COC(C)=O + C[C](C)C	70.5
C-C	[CH2]OC(C)=O + CC(C)(C)CC=C[C]=O	81.2
C-O	CC([O])=O + [CH2]C(=O)C=CCC(C)(C)C	81.2
C-H	CC(=O)OCC(=O)C=C[CH]C(C)(C)C + [H]	84.9
C-C	C[C](C)CC=CC(=O)COC(C)=O + [CH3]	87.5
C-H	CC(=O)O[CH]C(=O)C=CCC(C)(C)C + [H]	91.2
C-C	[CH3] + CC(C)(C)CC=CC(=O)CO[C]=O	96.0
C-C	CC(=O)OC[C]=O + [CH]=CCC(C)(C)C	97.9
C-H	[CH2]C(=O)OCC(=O)C=CCC(C)(C)C + [H]	99.0
C-O	C[C]=O + CC(C)(C)CC=CC(=O)C[O]	99.5
C-C	[CH]=CC(=O)COC(C)=O + [CH2]C(C)(C)C	102.2
C-H	[CH2]C(C)(C)CC=CC(=O)COC(C)=O + [H]	102.7
C-H	CC(=O)OCC(=O)C=[C]CC(C)(C)C + [H]	106.3
C-H	CC(=O)OCC(=O)[C]=CCC(C)(C)C + [H]	108.3

## NCc1nnn(C(CO)C(O)(F)F)n1

bond	radicals formed	enthalpy of homolysis (kcal/mol)
C-N	[NH2] + [CH2]c1nnn(C(CO)C(O)(F)F)n1	77.0
C-H	N[CH]c1nnn(C(CO)C(O)(F)F)n1 + [H]	80.6
C-C	NCc1nnn([CH]C(O)(F)F)n1 + [CH2]O	83.5
C-C	NCc1nnn([CH]CO)n1 + O[C](F)F	86.7
C-H	NCc1nnn(C([CH]O)C(O)(F)F)n1 + [H]	94.0
C-H	NCc1nnn([C](CO)C(O)(F)F)n1 + [H]	94.4
C-O	[CH2]C(n1nnc(CN)n1)C(O)(F)F + [OH]	95.4
C-N	NCC1=N[N]N=N1 + OC[CH]C(O)(F)F	95.6
N-H	[NH]Cc1nnn(C(CO)C(O)(F)F)n1 + [H]	100.3
C-C	[CH2]N + OCC(n1n[c]nn1)C(O)(F)F	106.1
O-H	NCc1nnn(C(C[O])C(O)(F)F)n1 + [H]	106.6
C-O	NCc1nnn(C(CO)[C](F)F)n1 + [OH]	110.9
O-H	NCc1nnn(C(CO)C([O])(F)F)n1 + [H]	115.3
C-F	NCc1nnn(C(CO)[C](O)F)n1 + [F]	123.5

## C#Cc1ccc2ccc(O)cc2n1

bond	radicals formed	enthalpy of homolysis (kcal/mol)
O-H	C#Cc1ccc2ccc([O])cc2n1 + [H]	88.3
C-O	C#Cc1ccc2cc[c]cc2n1 + [OH]	112.5
C-H	C#Cc1c[c]c2ccc(O)cc2n1 + [H]	112.7
C-H	C#Cc1ccc2[c]cc(O)cc2n1 + [H]	113.2
C-H	C#Cc1[c]cc2ccc(O)cc2n1 + [H]	114.3
C-H	C#Cc1ccc2c[c]c(O)cc2n1 + [H]	114.5
C-H	C#Cc1ccc2ccc(O)[c]c2n1 + [H]	116.1
C-C	[C]#C + Oc1ccc2cc[c]nc2c1	132.1

## C#CC(N)C(=O)OCOC(C)=O

bond	radicals formed	enthalpy of homolysis (kcal/mol)
C-N	C#C[CH]C(=O)OCOC(C)=O + [NH2]	70.5
C-H	C#C[C](N)C(=O)OCOC(C)=O + [H]	72.2
C-C	C#C[CH]N + CC(=O)OCO[C]=O	72.7
C-O	C#CC(N)C(=O)O[CH2] + CC([O])=O	90.0
C-C	C#CC(N)C(=O)OCO[C]=O + [CH3]	95.8
C-O	C#CC(N)[C]=O + CC(=O)OC[O]	96.3
C-O	C#CC(N)C(=O)OC[O] + C[C]=O	96.8
C-H	C#CC(N)C(=O)OCOC([CH2])=O + [H]	99.7
C-C	[C]#C + CC(=O)OCOC(=O)[CH]N	101.0
C-H	C#CC(N)C(=O)O[CH]OC(C)=O + [H]	101.5
N-H	C#CC([NH])C(=O)OCOC(C)=O + [H]	103.1
C-H	[C]#CC(N)C(=O)OCOC(C)=O + [H]	133.0

## CC1CCCC(N(C)C)O1

bond	radicals formed	enthalpy of homolysis (kcal/mol)
C-N	C[N]C1CCCC(C)O1 + [CH3]	79.8
C-N	CC1CCC[CH]O1 + C[N]C	81.0
C-C	[CH3] + CN(C)C1CCC[CH]O1	88.5
C-H	CC1CCC[C](N(C)C)O1 + [H]	93.1
C-H	[CH2]N(C)C1CCCC(C)O1 + [H]	93.7
C-H	C[C]1CCCC(N(C)C)O1 + [H]	94.7
C-H	CC1C[CH]CC(N(C)C)O1 + [H]	99.0
C-H	CC1CC[CH]C(N(C)C)O1 + [H]	99.8
C-H	CC1[CH]CCC(N(C)C)O1 + [H]	100.6
C-H	[CH2]C1CCCC(N(C)C)O1 + [H]	102.8

## COC(Cl)CNC(C)=O

bond	radicals formed	enthalpy of homolysis (kcal/mol)
C-C	CO[CH]Cl + [CH2]NC(C)=O	83.8
C-O	[CH3] + CC(=O)NCC([O])Cl	83.8
C-Cl	CO[CH]CNC(C)=O + [Cl]	85.5
C-C	COC(Cl)CN[C]=O + [CH3]	89.1
C-O	C[O] + CC(=O)NC[CH]Cl	89.7
C-H	COC(Cl)[CH]NC(C)=O + [H]	92.6
C-N	[CH2]C(Cl)OC + CC([NH])=O	96.9
C-H	CO[C](Cl)CNC(C)=O + [H]	97.7
C-N	COC(Cl)C[NH] + C[C]=O	98.0
C-H	[CH2]C(=O)NCC(Cl)OC + [H]	98.6
C-H	[CH2]OC(Cl)CNC(C)=O + [H]	98.6
N-H	COC(Cl)C[N]C(C)=O + [H]	109.0